Electron affinities of radicals, computed (isolated molecules, 298.15 K, ±2 kJ/mol)

radical: anion, electron affinity (kJ/mol)
[O]Cc1cocc1C=O: O=Cc1cocc1C[O-], 225.8